**Reaction enthalpies from bond strengths (computed, isolated molecules, 298.15 K, bond dissociation enthalpies in kJ/mol, ±2 kJ/mol)**

CS(=O)(=O)c1cc2cccc(S(C)(=O)=O)c2[nH]1 + OO -> CS(=O)(=O)c1cc2cccc(O)c2[nH]1 + CS(=O)(=O)O
Broken: C-S in CS(=O)(=O)c1cc2cccc(S(C)(=O)=O)c2[nH]1 363.4, O-O in OO 209.5
Formed: C-O in CS(=O)(=O)c1cc2cccc(O)c2[nH]1 470.2, S-O in CS(=O)(=O)O 378.3
ΔH = 572.9 - 848.5 = -275.6 kJ/mol

C=C=CO + Cl -> OC=C=CCl + [H][H]
Broken: C-H in C=C=CO 363.4, Cl-H in Cl 431.1
Formed: C-Cl in OC=C=CCl 290.4, H-H in [H][H] 435.4
ΔH = 794.5 - 725.8 = 68.7 kJ/mol

C#CCC1CCCCC1 + N -> C#CCC1CCC(N)CC1 + [H][H]
Broken: C-H in C#CCC1CCCCC1 414.5, N-H in N 448.6
Formed: C-N in C#CCC1CCC(N)CC1 363.1, H-H in [H][H] 435.4
ΔH = 863.1 - 798.5 = 64.6 kJ/mol